Geometry (computed, isolated molecules, Å, at the energy minimum)

**C[Si](C)(C)COCC(F)F, C6H14F2OSi**

Rotational constants (GHz): 2.305, 0.422, 0.408

24
C[Si](C)(C)COCC(F)F C6H14F2OSi
H 0.594 -2.027 -1.976
H 0.018 -0.162 1.814
H 2.361 -2.452 0.552
H 1.031 2.049 -0.733
H -2.257 0.586 2.000
F -3.007 2.504 0.520
H 2.133 1.797 0.619
C -2.412 0.274 0.961
H 3.582 -1.384 -0.132
Si 1.338 -0.357 -0.304
H 2.706 1.576 -1.034
H 0.081 -0.400 -2.425
C 2.672 -1.410 0.470
F -4.606 1.061 0.886
C 1.853 1.432 -0.370
O -1.222 0.322 0.223
C -0.198 -0.492 0.789
H -0.541 -1.534 0.857
H 2.927 -1.055 1.469
C 0.903 -0.981 -2.006
H -2.845 -0.732 0.955
C -3.385 1.221 0.311
H -3.478 1.066 -0.762
H 1.753 -0.902 -2.685

**OCc1ccc(Br)c(Br)c1, C7H6Br2O**

Rotational constants (GHz): 0.917, 0.418, 0.291

16
OCc1ccc(Br)c(Br)c1 C7H6Br2O
C 0.106 -0.963 -0.750
Br -1.188 -1.502 -3.198
H 2.390 -0.340 1.297
C 1.403 -0.790 1.397
H 0.473 -1.972 -0.875
Br -2.386 1.640 -2.838
H 0.127 -0.887 2.858
C 0.469 -0.216 0.363
C -1.233 0.863 -1.573
H -1.266 2.615 -0.347
C -0.876 1.613 -0.453
C -0.031 1.078 0.505
C -0.738 -0.428 -1.721
O 0.997 -0.505 2.724
H 0.239 1.661 1.375
H 1.512 -1.866 1.236

**O=C(Cc1ccco1)/N=C/Cc1ccccc1, C14H13NO2**

Rotational constants (GHz): 0.710, 0.359, 0.261

30
O=C(Cc1ccco1)/N=C/Cc1ccccc1 C14H13NO2
O -3.404 0.386 2.310
C -1.784 -0.605 -1.536
C -2.388 -0.227 2.092
C -0.452 -0.101 -2.042
C -0.356 0.606 -3.239
N -2.101 -0.826 0.850
H -1.453 -1.563 3.447
H 3.222 -0.535 1.930
C 0.042 -0.297 2.694
H 0.641 -0.870 -0.359
C 1.641 0.952 1.869
H 2.827 -0.073 -1.169
C -2.062 -0.068 -0.170
C 1.151 -1.077 2.643
H 2.017 1.874 1.466
H -1.795 -1.694 -1.487
C 2.028 0.811 -2.958
H -1.250 0.800 -3.817
C 0.877 1.058 -3.698
H -2.193 1.013 -0.075
C 0.706 -0.337 -1.300
C -1.350 -0.516 3.159
H 2.987 1.161 -3.313
H -1.588 0.105 4.021
H 0.938 1.602 -4.630
C 1.938 0.115 -1.756
H -2.575 -0.280 -2.213
H 1.213 -2.105 2.952
O 0.326 0.950 2.219
C 2.198 -0.258 2.109

**O=C(Cc1ccco1)/N=C\Cc1ccccc1, C14H13NO2**

Rotational constants (GHz): 0.874, 0.282, 0.246

30
O=C(Cc1ccco1)/N=C\Cc1ccccc1 C14H13NO2
H 2.236 3.111 -1.035
H 0.398 -2.149 1.466
C 2.248 -0.614 -0.796
H -2.616 -2.168 -3.059
C 2.597 1.514 0.389
H 3.815 0.766 -1.170
C -3.904 -1.490 -0.002
C 1.478 3.319 1.082
H 1.287 2.452 3.131
C -2.768 -0.956 0.599
H -0.583 0.150 1.499
O 1.887 -0.667 -1.949
C -3.853 -1.926 -1.320
O 2.275 1.328 1.702
H 0.096 0.503 -0.091
H 0.996 4.279 1.121
C 1.597 2.439 2.103
H -2.811 -0.610 1.624
C 3.281 0.388 -0.302
C -1.575 -0.853 -0.112
C 2.130 2.714 -0.041
C 0.678 -1.376 0.753
C -2.661 -1.830 -2.034
H -0.595 -1.231 -1.984
C -0.330 -0.285 0.531
H 3.976 -0.101 0.379
C -1.526 -1.300 -1.433
H -4.734 -2.339 -1.789
N 1.804 -1.508 0.180
H -4.825 -1.561 0.558

**CO[C@@H]1O[C@@](N)(C(=O)O)[C@@H]([N+](=O)[O-])C[C@@](N)(O)[C@@H]1Cl, C8H14ClN3O7**

Rotational constants (GHz): 0.535, 0.282, 0.255

33
CO[C@@H]1O[C@@](N)(C(=O)O)[C@@H]([N+](=O)[O-])C[C@@](N)(O)[C@@H]1Cl C8H14ClN3O7
H 0.179 2.545 1.006
C -0.403 0.326 -1.342
H -1.920 2.840 1.806
H -2.358 -0.273 -1.329
H -0.962 -1.101 0.142
C 1.177 -1.281 -0.012
N -0.531 -2.114 -1.596
H 1.970 -0.866 -0.625
C 0.367 0.411 -2.684
O 1.693 0.424 -2.531
O 2.578 -1.201 1.822
H 1.339 -2.358 0.046
H 2.153 1.099 0.898
C 1.269 0.770 1.439
H -3.047 1.470 1.699
Cl 1.451 1.392 3.104
H -1.949 0.710 -2.582
N -1.797 0.521 -1.601
O -1.116 0.997 1.320
H 2.624 -1.056 2.773
C -2.184 1.943 1.244
H 2.069 0.454 -3.420
O -1.629 -2.640 -1.486
O 0.304 -2.391 -2.442
C -0.190 -1.024 -0.618
O -0.185 0.490 -3.747
H -0.546 -0.799 2.340
C 0.074 1.478 0.800
H -2.399 2.186 0.206
H 0.179 -2.289 2.199
N 0.330 -1.302 2.354
C 1.295 -0.765 1.430
O 0.166 1.406 -0.614

**CO[C@@H]1O[C@@](N)(C(=O)O)[C@@H]([N+](=O)[O-])C[C@](N)(O)[C@@H]1Cl, C8H14ClN3O7**

Rotational constants (GHz): 0.542, 0.285, 0.254

33
CO[C@@H]1O[C@@](N)(C(=O)O)[C@@H]([N+](=O)[O-])C[C@](N)(O)[C@@H]1Cl C8H14ClN3O7
O -0.293 -1.178 -0.870
N -1.377 -1.762 1.162
C 0.857 -2.486 0.661
O 0.695 -3.427 1.389
N 2.003 2.465 -1.227
C 0.363 -0.022 1.171
O 0.139 2.594 0.133
H -3.132 -1.144 -0.605
H 2.662 1.857 -1.698
H -0.295 3.183 -0.495
H 2.121 -0.023 -0.093
N 0.826 -0.351 2.562
C -0.166 -1.333 0.536
H -3.520 0.134 -1.803
H 0.868 0.519 -2.390
H 2.504 2.968 -0.505
C 0.149 1.026 -1.747
H -0.482 0.646 1.309
H 2.065 1.259 1.110
C 0.928 1.706 -0.607
O 1.952 -0.813 2.683
H 2.508 -3.080 0.069
H -1.222 -2.613 1.686
H -3.846 0.396 -0.076
O 0.040 -0.160 3.475
O -1.894 0.523 -0.585
Cl -0.643 2.262 -2.764
C 1.464 0.687 0.403
C -3.174 -0.072 -0.789
H -1.768 -1.057 1.768
C -0.916 -0.015 -1.397
H -1.345 -0.357 -2.343
O 1.926 -2.333 -0.124